Effects of one substituent (computed, isolated molecules, 298.15 K, from a machine-learned potential, ±0.03 eV):

Hydration of the carbonyl group with O

| substituent | molecule | product | reaction enthalpy (eV) |
| --- | --- | --- | --- |
| cyano | N#Cc1cccc(C(=O)CC(=O)O)c1 | N#Cc1cccc(C(O)(O)CC(=O)O)c1 | -0.384 |
| nitro | O=C(O)CC(=O)c1cccc([N+](=O)[O-])c1 | O=C(O)CC(O)(O)c1cccc([N+](=O)[O-])c1 | -0.373 |
| bromo | O=C(O)CC(=O)c1cccc(Br)c1 | O=C(O)CC(O)(O)c1cccc(Br)c1 | -0.354 |
| chloro | O=C(O)CC(=O)c1cccc(Cl)c1 | O=C(O)CC(O)(O)c1cccc(Cl)c1 | -0.352 |
| fluoro | O=C(O)CC(=O)c1cccc(F)c1 | O=C(O)CC(O)(O)c1cccc(F)c1 | -0.351 |
| phenyl | O=C(O)CC(=O)c1cccc(-c2ccccc2)c1 | O=C(O)CC(O)(O)c1cccc(-c2ccccc2)c1 | -0.307 |
| vinyl | C=Cc1cccc(C(=O)CC(=O)O)c1 | C=Cc1cccc(C(O)(O)CC(=O)O)c1 | -0.304 |
| acetamido | CC(=O)Nc1cccc(C(=O)CC(=O)O)c1 | CC(=O)Nc1cccc(C(O)(O)CC(=O)O)c1 | -0.304 |
| ethyl | CCc1cccc(C(=O)CC(=O)O)c1 | CCc1cccc(C(O)(O)CC(=O)O)c1 | -0.288 |
| isopropyl | CC(C)c1cccc(C(=O)CC(=O)O)c1 | CC(C)c1cccc(C(O)(O)CC(=O)O)c1 | -0.288 |
| methyl | Cc1cccc(C(=O)CC(=O)O)c1 | Cc1cccc(C(O)(O)CC(=O)O)c1 | -0.288 |
| cyclopropyl | O=C(O)CC(=O)c1cccc(C2CC2)c1 | O=C(O)CC(O)(O)c1cccc(C2CC2)c1 | -0.281 |

Hydrolysis of the C(=O)-N bond with O

| substituent | molecule | product | reaction enthalpy (eV) |
| --- | --- | --- | --- |
| methoxy | COCNC(=O)CF | COCN + O=C(O)CF | 0.360 |
| acetoxy | CC(=O)OCNC(=O)CF | CC(=O)OCN + O=C(O)CF | 0.363 |
| mercapto | O=C(CF)NCS | NCS + O=C(O)CF | 0.397 |
| propynyl | CC#CCNC(=O)CF | CC#CCN + O=C(O)CF | 0.401 |
| carboxy | O=C(O)CNC(=O)CF | NCC(=O)O + O=C(O)CF | 0.402 |
| vinyl | C=CCNC(=O)CF | C=CCN + O=C(O)CF | 0.441 |
| dimethylamino | CN(C)CNC(=O)CF | CN(C)CN + O=C(O)CF | 0.450 |
| H | CNC(=O)CF | CN + O=C(O)CF | 0.470 |
| methyl | CCNC(=O)CF | CCN + O=C(O)CF | 0.475 |
| ethyl | CCCNC(=O)CF | CCCN + O=C(O)CF | 0.483 |
| aminomethyl | NCCNC(=O)CF | NCCN + O=C(O)CF | 0.498 |
| tert-butyl | CC(C)(C)CNC(=O)CF | CC(C)(C)CN + O=C(O)CF | 0.509 |